Geometry and vibrations (calculated, gas phase, Å, at the energy minimum)

C[S@@](=O)C=C=CC[C@H]1CO1, C7H10O2S

20
C7H10O2S
H 2.341 -0.691 -2.679
C 1.490 -0.977 -2.065
C -1.143 -0.949 -1.694
H 1.940 1.757 2.708
C -1.568 -0.327 -0.630
H -1.472 -1.928 -2.022
O 1.158 0.897 0.925
H 1.341 -2.054 -2.104
C 0.028 1.254 1.724
H -0.668 -0.742 1.824
H 1.449 -0.010 2.828
H -1.746 0.436 2.579
H -2.736 1.026 0.403
C 1.313 0.952 2.350
H -0.257 2.297 1.625
O -0.148 -0.756 -4.120
H 1.612 -0.620 -1.043
S 0.054 -0.165 -2.778
C -1.894 0.345 0.444
C -1.096 0.255 1.722

Frequencies (harmonic, cm-1): 28, 52, 59, 86, 144, 184, 243, 261, 299, 335, 381, 384, 435, 472, 585, 686, 717, 770, 793, 862, 876, 902, 962, 964, 973, 1002, 1096, 1100, 1123, 1129, 1163, 1176, 1217, 1255, 1288, 1318, 1330, 1412, 1451, 1460, 1470, 1476, 1534, 2011, 3038, 3054, 3108, 3114, 3136, 3151, 3152, 3159, 3164, 3211
Zero-point energy: 4.262 eV
Entropy at 298.15 K (vibrations below 60 cm^-1 counted as 60): 445.5 J/(mol K)
Rotational constants (GHz): 2.145, 0.615, 0.511

C[S@@](=O)C=C=CCCCO, C7H12O2S

22
C7H12O2S
H -2.061 2.633 0.162
S -0.197 2.138 1.536
H -1.228 -0.717 0.688
C 0.576 -0.064 -1.362
H 0.057 -2.803 -1.541
H 2.070 -1.439 -1.975
C 0.679 1.091 -0.760
C -0.182 -2.344 0.525
H -0.211 -0.196 -2.096
H 2.166 -0.975 -0.281
H -1.203 4.124 0.676
C 1.473 -1.237 -1.082
O -0.742 0.770 1.721
H -0.509 -3.332 0.855
H -2.253 3.255 1.831
C 0.694 -2.498 -0.708
H 1.410 -3.306 -0.538
C 0.702 2.162 -0.015
H 1.277 3.056 -0.217
C -1.576 3.149 0.988
O -1.335 -1.571 0.250
H 0.391 -1.896 1.341

Frequencies (harmonic, cm-1): 34, 74, 82, 121, 160, 179, 196, 237, 280, 310, 326, 342, 417, 485, 516, 568, 571, 687, 701, 709, 818, 858, 887, 931, 954, 967, 975, 1053, 1096, 1107, 1115, 1133, 1193, 1234, 1256, 1296, 1332, 1351, 1388, 1411, 1425, 1447, 1454, 1469, 1478, 1488, 1512, 2007, 3017, 3029, 3036, 3043, 3066, 3076, 3091, 3151, 3156, 3159, 3175, 3696
Zero-point energy: 4.918 eV
Entropy at 298.15 K (vibrations below 60 cm^-1 counted as 60): 447.6 J/(mol K)
Rotational constants (GHz): 2.007, 0.684, 0.573

C[S@@](=O)C=C=CCCc1ccccc1, C12H14OS

28
C12H14OS
H 1.212 2.304 -1.902
C -0.489 -0.602 -1.452
C 1.321 -1.262 1.564
C -1.764 -0.062 -1.269
H 1.392 -0.384 3.493
S 1.654 1.406 1.845
H 2.086 -2.700 0.302
C 1.193 -2.199 0.661
H -0.188 -3.695 0.053
H 0.596 -2.371 -1.965
H -0.430 1.704 2.955
C -1.973 1.311 -1.323
H -1.062 3.237 -1.604
H -1.140 -2.593 -1.836
C 0.374 1.645 -1.727
C 0.576 0.269 -1.674
H -0.641 1.266 1.220
C 1.416 -0.278 2.415
C -0.902 2.169 -1.556
H -0.141 2.919 1.675
H -2.602 -0.726 -1.098
H 1.572 -0.132 -1.810
H -2.969 1.710 -1.191
C -0.284 -2.091 -1.384
C -0.082 1.864 1.937
H -0.941 -2.227 0.670
C -0.123 -2.605 0.057
O 2.339 2.125 2.943

Frequencies (harmonic, cm-1): 34, 44, 52, 63, 88, 127, 158, 200, 248, 259, 297, 315, 348, 368, 407, 410, 462, 498, 555, 572, 628, 687, 712, 722, 765, 772, 777, 858, 862, 872, 919, 952, 957, 970, 988, 1005, 1009, 1020, 1045, 1050, 1093, 1107, 1124, 1172, 1186, 1199, 1225, 1229, 1240, 1328, 1328, 1345, 1366, 1370, 1422, 1450, 1465, 1487, 1489, 1495, 1533, 1631, 1653, 2012, 3038, 3040, 3045, 3087, 3099, 3141, 3151, 3151, 3160, 3165, 3175, 3185, 3196, 3206
Zero-point energy: 6.191 eV
Entropy at 298.15 K (vibrations below 60 cm^-1 counted as 60): 501.8 J/(mol K)
Rotational constants (GHz): 0.794, 0.510, 0.361

C[S@@](=O)C=C=CCOc1ccccc1, C11H12O2S

26
C11H12O2S
C 0.611 1.622 -2.392
H 0.259 2.200 -3.235
H 2.092 1.982 0.627
H 0.684 -3.657 -0.553
H -2.764 0.562 0.892
H -1.186 0.707 0.031
C 1.505 0.114 -0.230
O -1.972 1.439 3.426
C 0.467 0.242 -2.405
C 0.641 -2.619 -0.234
O 0.758 -1.870 -1.441
H -1.564 -2.748 0.000
C 0.915 -0.515 -1.323
H 1.852 -0.450 0.622
H -2.018 2.168 0.626
H 1.480 -2.431 0.434
C -0.849 -0.752 2.517
C -0.770 -1.565 1.502
C -0.669 -2.333 0.447
C 1.640 1.501 -0.228
S -0.991 1.040 2.393
C -1.829 1.113 0.809
C 1.196 2.261 -1.302
H -0.801 -1.075 3.550
H 1.301 3.336 -1.290
H 0.012 -0.270 -3.241

Frequencies (harmonic, cm-1): 30, 44, 50, 94, 104, 156, 164, 218, 238, 286, 292, 322, 363, 416, 418, 450, 490, 514, 558, 582, 622, 673, 704, 732, 755, 772, 796, 837, 871, 907, 936, 953, 972, 981, 1000, 1015, 1039, 1053, 1080, 1105, 1112, 1131, 1172, 1194, 1232, 1245, 1288, 1326, 1328, 1356, 1386, 1420, 1452, 1462, 1489, 1521, 1532, 1636, 1648, 2004, 3048, 3074, 3132, 3159, 3164, 3164, 3177, 3186, 3193, 3205, 3212, 3220
Zero-point energy: 5.546 eV
Entropy at 298.15 K (vibrations below 60 cm^-1 counted as 60): 490.9 J/(mol K)
Rotational constants (GHz): 0.853, 0.500, 0.362

C[S@@](=O)C=C=CCc1ccc(C#N)cc1, C12H11NOS

26
C12H11NOS
H 3.192 1.697 -0.150
C -0.025 -1.768 -0.585
H 0.000 2.330 2.034
C -1.648 -1.638 1.330
H 1.561 1.022 -0.444
C 0.343 0.207 -3.713
H -2.738 -1.584 1.368
H 0.470 -2.583 -0.073
H 1.340 -1.781 -2.245
H -1.781 1.148 -2.408
H -2.652 0.336 -0.240
N 0.759 0.592 -4.723
O 2.797 2.165 2.677
C -1.153 -1.182 -0.012
H 1.754 2.709 0.148
C -1.294 0.332 -1.893
C 0.372 1.312 2.081
C -1.078 -0.824 2.471
C -0.376 0.266 2.302
C -1.779 -0.129 -0.678
C 2.154 1.697 0.172
C 0.469 -1.321 -1.801
H -1.381 -2.684 1.488
H -1.276 -1.170 3.479
S 2.137 1.115 1.874
C -0.166 -0.265 -2.458

Frequencies (harmonic, cm-1): 24, 29, 44, 62, 71, 111, 148, 188, 198, 229, 289, 303, 331, 352, 373, 406, 414, 446, 472, 547, 555, 635, 655, 679, 708, 710, 766, 775, 822, 856, 860, 870, 937, 952, 956, 970, 976, 990, 1041, 1099, 1124, 1127, 1196, 1199, 1214, 1222, 1240, 1320, 1327, 1330, 1349, 1411, 1443, 1452, 1469, 1489, 1549, 1613, 1661, 2014, 2281, 3039, 3039, 3082, 3148, 3154, 3155, 3158, 3184, 3185, 3209, 3210
Zero-point energy: 5.359 eV
Entropy at 298.15 K (vibrations below 60 cm^-1 counted as 60): 518.2 J/(mol K)
Rotational constants (GHz): 0.703, 0.386, 0.280

C[S@@](=O)C=C=CCc1ccc(N)cc1, C11H13NOS

27
C11H13NOS
C 0.238 -0.628 1.676
H 1.401 1.287 -2.962
H 0.946 0.738 -1.318
C 0.940 1.662 1.347
H 2.211 0.102 2.097
S -0.058 -0.557 -3.060
C 1.220 0.352 1.741
H -3.083 -0.973 1.132
H 2.689 2.462 1.995
N 1.942 2.635 1.343
C 0.033 -1.867 -1.849
C -0.968 -2.071 -1.038
C -1.045 -0.338 1.217
O 0.491 -1.083 -4.329
H 1.602 3.579 1.422
H -2.781 -2.870 -0.463
C -1.978 -2.185 -0.215
C -2.085 -1.413 1.082
H -2.016 -2.117 1.915
C 1.252 0.425 -2.315
H 0.478 -1.638 1.985
H -2.302 1.223 0.455
H 2.157 -0.178 -2.281
H -0.577 2.970 0.572
C -1.315 0.970 0.822
H 0.948 -2.448 -1.854
C -0.343 1.961 0.886

Frequencies (harmonic, cm-1): 28, 38, 55, 68, 76, 133, 192, 227, 237, 281, 291, 298, 346, 370, 385, 400, 415, 446, 466, 520, 626, 651, 666, 679, 708, 730, 772, 791, 832, 840, 857, 859, 932, 952, 953, 954, 971, 972, 1034, 1092, 1096, 1120, 1143, 1198, 1199, 1216, 1240, 1305, 1327, 1330, 1342, 1358, 1410, 1453, 1468, 1472, 1485, 1562, 1633, 1658, 1676, 2013, 3032, 3038, 3074, 3148, 3153, 3154, 3154, 3166, 3167, 3182, 3184, 3566, 3668
Zero-point energy: 5.860 eV
Entropy at 298.15 K (vibrations below 60 cm^-1 counted as 60): 505.6 J/(mol K)
Rotational constants (GHz): 0.811, 0.456, 0.335